Bond dissociation enthalpy by substituent, calculated (gas phase, 298.15 K, machine-learned potential, ±1.9 kJ/mol)

substituent,molecule,product,bond dissociation enthalpy (kJ/mol)
dihydroxyboryl,OCC(O)(O)B(O)O,[CH2]O + OB(O)[C](O)O,308.1
dimethylphosphino,CP(C)C(O)(O)CO,CP(C)[C](O)O + [CH2]O,348.5
dimethylamino,CN(C)C(O)(O)CO,CN(C)[C](O)O + [CH2]O,358.8
H,OCC(O)O,[CH2]O + O[CH]O,378.8
trifluoromethoxy,OCC(O)(O)OC(F)(F)F,[CH2]O + O[C](O)OC(F)(F)F,380.7

substituent,molecule,product,bond dissociation enthalpy (kJ/mol)
isopropyl,CC(C)c1ccc(Br)cc1,CC(C)c1[c]cc(Br)cc1 + [H],468.9
bromo,Brc1ccc(Br)cc1,Brc1[c]cc(Br)cc1 + [H],477.6
formyl,O=Cc1ccc(Br)cc1,O=Cc1[c]cc(Br)cc1 + [H],481.6
fluoro,Fc1ccc(Br)cc1,Fc1[c]cc(Br)cc1 + [H],482.8
nitro,O=[N+]([O-])c1ccc(Br)cc1,O=[N+]([O-])c1[c]cc(Br)cc1 + [H],484.3

substituent,molecule,product,bond dissociation enthalpy (kJ/mol)
vinyl,C=CCOC(=O)CC#N,C=CCO[C]=O + [CH2]C#N,345.9
cyclopropyl,N#CCC(=O)OCC1CC1,[CH2]C#N + O=[C]OCC1CC1,346.0
methyl,CCOC(=O)CC#N,CCO[C]=O + [CH2]C#N,346.2
bromo,N#CCC(=O)OCBr,[CH2]C#N + O=[C]OCBr,347.2
hydroxy,N#CCC(=O)OCO,[CH2]C#N + O=[C]OCO,348.5